## Calculated reaction enthalpies from bond strengths (isolated molecules, 298.15 K, bond dissociation enthalpies in kcal/mol, machine-learned potential, ±0.5 kcal/mol)

CNc1cnnnc1 + O → ONc1cnnnc1 + C: ΔH 38.3 kcal/mol
  broken: N-C in CNc1cnnnc1 78.5, O-H in O 118.6
  formed: N-O in ONc1cnnnc1 54.1, C-H in C 104.7